Computed reaction enthalpies from bond strengths (isolated molecules, 298.15 K, bond dissociation enthalpies in kJ/mol, ±2 kJ/mol)

O=CC(CC1CC1)[N+](=O)[O-] + C -> CCC1CC1 + O=CC[N+](=O)[O-]; broken C-C in O=CC(CC1CC1)[N+](=O)[O-] 349.9, C-H in C 438.0; formed C-C in CCC1CC1 362.8, C-H in O=CC[N+](=O)[O-] 393.0; ΔH 787.9 - 755.8 = 32.1 kJ/mol

NC1CCCC(S)O1 + Cl -> NCl + SC1CCCCO1; broken N-C in NC1CCCC(S)O1 380.3, Cl-H in Cl 431.1; formed N-Cl in NCl 256.4, C-H in SC1CCCCO1 405.5; ΔH 811.4 - 661.9 = 149.5 kJ/mol